## Bond dissociation enthalpy by substituent (calculated, gas phase, 298.15 K, machine-learned potential, ±0.02 eV)

| substituent | molecule | product | bond dissociation enthalpy (eV) |
| --- | --- | --- | --- |
| 4-methoxyphenyl | COc1ccc(CC(=O)NCC2CO2)cc1 | COc1ccc([CH]C(=O)NCC2CO2)cc1 + [H] | 3.677 |
| 4-methylphenyl | Cc1ccc(CC(=O)NCC2CO2)cc1 | Cc1ccc([CH]C(=O)NCC2CO2)cc1 + [H] | 3.814 |
| methylthio | CSCC(=O)NCC1CO1 | CS[CH]C(=O)NCC1CO1 + [H] | 3.881 |
| chloromethyl | O=C(CCCl)NCC1CO1 | O=C([CH]CCl)NCC1CO1 + [H] | 4.140 |
| trimethylsilyl | C[Si](C)(C)CC(=O)NCC1CO1 | C[Si](C)(C)[CH]C(=O)NCC1CO1 + [H] | 4.167 |
| methoxymethyl | COCCC(=O)NCC1CO1 | COC[CH]C(=O)NCC1CO1 + [H] | 4.211 |
| H | CC(=O)NCC1CO1 | [CH2]C(=O)NCC1CO1 + [H] | 4.269 |

| substituent | molecule | product | bond dissociation enthalpy (eV) |
| --- | --- | --- | --- |
| nitro | CC(=O)OCC(=O)NC[N+](=O)[O-] | CC(=O)O[CH]C(=O)NC[N+](=O)[O-] + [H] | 3.988 |
| dihydroxyboryl | CC(=O)OCC(=O)NCB(O)O | CC(=O)O[CH]C(=O)NCB(O)O + [H] | 3.996 |
| chloro | CC(=O)OCC(=O)NCCl | CC(=O)O[CH]C(=O)NCCl + [H] | 3.999 |
| hydroxy | CC(=O)OCC(=O)NCO | CC(=O)O[CH]C(=O)NCO + [H] | 4.000 |
| fluoro | CC(=O)OCC(=O)NCF | CC(=O)O[CH]C(=O)NCF + [H] | 4.000 |
| bromo | CC(=O)OCC(=O)NCBr | CC(=O)O[CH]C(=O)NCBr + [H] | 4.003 |
| acetoxy | CC(=O)OCNC(=O)COC(C)=O | CC(=O)O[CH]C(=O)NCOC(C)=O + [H] | 4.003 |
| mercapto | CC(=O)OCC(=O)NCS | CC(=O)O[CH]C(=O)NCS + [H] | 4.007 |
| methoxy | COCNC(=O)COC(C)=O | COCNC(=O)[CH]OC(C)=O + [H] | 4.015 |
| carbamoyl | CC(=O)OCC(=O)NCC(N)=O | CC(=O)O[CH]C(=O)NCC(N)=O + [H] | 4.015 |
| trifluoromethyl | CC(=O)OCC(=O)NCC(F)(F)F | CC(=O)O[CH]C(=O)NCC(F)(F)F + [H] | 4.016 |
| formyl | CC(=O)OCC(=O)NCC=O | CC(=O)O[CH]C(=O)NCC=O + [H] | 4.019 |
| cyano | CC(=O)OCC(=O)NCC#N | CC(=O)O[CH]C(=O)NCC#N + [H] | 4.019 |
| acetyl | CC(=O)CNC(=O)COC(C)=O | CC(=O)CNC(=O)[CH]OC(C)=O + [H] | 4.021 |
| 4-fluorophenyl | CC(=O)OCC(=O)NCc1ccc(F)cc1 | CC(=O)O[CH]C(=O)NCc1ccc(F)cc1 + [H] | 4.022 |
| carboxy | CC(=O)OCC(=O)NCC(=O)O | CC(=O)O[CH]C(=O)NCC(=O)O + [H] | 4.024 |
| methoxycarbonyl | COC(=O)CNC(=O)COC(C)=O | COC(=O)CNC(=O)[CH]OC(C)=O + [H] | 4.025 |
| amino | CC(=O)OCC(=O)NCN | CC(=O)O[CH]C(=O)NCN + [H] | 4.025 |
| benzyl | CC(=O)OCC(=O)NCCc1ccccc1 | CC(=O)O[CH]C(=O)NCCc1ccccc1 + [H] | 4.026 |
| isopropyl | CC(=O)OCC(=O)NCC(C)C | CC(=O)O[CH]C(=O)NCC(C)C + [H] | 4.027 |
| ethynyl | C#CCNC(=O)COC(C)=O | C#CCNC(=O)[CH]OC(C)=O + [H] | 4.028 |
| dimethylamino | CC(=O)OCC(=O)NCN(C)C | CC(=O)O[CH]C(=O)NCN(C)C + [H] | 4.031 |
| methyl | CCNC(=O)COC(C)=O | CCNC(=O)[CH]OC(C)=O + [H] | 4.035 |
| cyclopropyl | CC(=O)OCC(=O)NCC1CC1 | CC(=O)O[CH]C(=O)NCC1CC1 + [H] | 4.035 |
| vinyl | C=CCNC(=O)COC(C)=O | C=CCNC(=O)[CH]OC(C)=O + [H] | 4.036 |
| tert-butyl | CC(=O)OCC(=O)NCC(C)(C)C | CC(=O)O[CH]C(=O)NCC(C)(C)C + [H] | 4.036 |
| silyl | CC(=O)OCC(=O)NC[SiH3] | CC(=O)O[CH]C(=O)NC[SiH3] + [H] | 4.036 |
| phenyl | CC(=O)OCC(=O)NCc1ccccc1 | CC(=O)O[CH]C(=O)NCc1ccccc1 + [H] | 4.036 |
| ethyl | CCCNC(=O)COC(C)=O | CCCNC(=O)[CH]OC(C)=O + [H] | 4.037 |
| H | CNC(=O)COC(C)=O | CNC(=O)[CH]OC(C)=O + [H] | 4.038 |
| hydroxymethyl | CC(=O)OCC(=O)NCCO | CC(=O)O[CH]C(=O)NCCO + [H] | 4.042 |
| aminomethyl | CC(=O)OCC(=O)NCCN | CC(=O)O[CH]C(=O)NCCN + [H] | 4.043 |
| methylthio | CSCNC(=O)COC(C)=O | CSCNC(=O)[CH]OC(C)=O + [H] | 4.044 |
| methylsulfonyl | CC(=O)OCC(=O)NCS(C)(=O)=O | CC(=O)O[CH]C(=O)NCS(C)(=O)=O + [H] | 4.110 |
| acetamido | CC(=O)NCNC(=O)COC(C)=O | CC(=O)NCNC(=O)[CH]OC(C)=O + [H] | 4.114 |

| substituent | molecule | product | bond dissociation enthalpy (eV) |
| --- | --- | --- | --- |
| dimethylamino | CN(C)c1ccncc1C#N | CN(C)c1ccn[c]c1C#N + [H] | 4.690 |
| amino | N#Cc1cnccc1N | N#Cc1[c]nccc1N + [H] | 4.691 |
| mercapto | N#Cc1cnccc1S | N#Cc1[c]nccc1S + [H] | 4.697 |
| methylthio | CSc1ccncc1C#N | CSc1ccn[c]c1C#N + [H] | 4.698 |
| isopropyl | CC(C)c1ccncc1C#N | CC(C)c1ccn[c]c1C#N + [H] | 4.698 |
| hydroxy | N#Cc1cnccc1O | N#Cc1[c]nccc1O + [H] | 4.699 |
| acetamido | CC(=O)Nc1ccncc1C#N | CC(=O)Nc1ccn[c]c1C#N + [H] | 4.701 |
| benzyl | N#Cc1cnccc1Cc1ccccc1 | N#Cc1[c]nccc1Cc1ccccc1 + [H] | 4.705 |
| ethyl | CCc1ccncc1C#N | CCc1ccn[c]c1C#N + [H] | 4.706 |
| cyclopropyl | N#Cc1cnccc1C1CC1 | N#Cc1[c]nccc1C1CC1 + [H] | 4.708 |
| phenyl | N#Cc1cnccc1-c1ccccc1 | N#Cc1[c]nccc1-c1ccccc1 + [H] | 4.709 |
| aminomethyl | N#Cc1cnccc1CN | N#Cc1[c]nccc1CN + [H] | 4.709 |
| methyl | Cc1ccncc1C#N | Cc1ccn[c]c1C#N + [H] | 4.710 |
| hydroxymethyl | N#Cc1cnccc1CO | N#Cc1[c]nccc1CO + [H] | 4.711 |
| vinyl | C=Cc1ccncc1C#N | C=Cc1ccn[c]c1C#N + [H] | 4.711 |
| tert-butyl | CC(C)(C)c1ccncc1C#N | CC(C)(C)c1ccn[c]c1C#N + [H] | 4.711 |
| H | 3-cyanopyridine (N#Cc1cccnc1) | N#Cc1[c]nccc1 + [H] | 4.712 |
| bromo | N#Cc1cnccc1Br | N#Cc1[c]nccc1Br + [H] | 4.715 |
| carbamoyl | N#Cc1cnccc1C(N)=O | N#Cc1[c]nccc1C(N)=O + [H] | 4.718 |
| acetyl | CC(=O)c1ccncc1C#N | CC(=O)c1ccn[c]c1C#N + [H] | 4.719 |
| chloro | N#Cc1cnccc1Cl | N#Cc1[c]nccc1Cl + [H] | 4.722 |
| ethynyl | C#Cc1ccncc1C#N | C#Cc1ccn[c]c1C#N + [H] | 4.722 |
| acetoxy | CC(=O)Oc1ccncc1C#N | CC(=O)Oc1ccn[c]c1C#N + [H] | 4.723 |
| methoxy | COc1ccncc1C#N | COc1ccn[c]c1C#N + [H] | 4.725 |
| formyl | N#Cc1cnccc1C=O | N#Cc1[c]nccc1C=O + [H] | 4.725 |
| carboxy | N#Cc1cnccc1C(=O)O | N#Cc1[c]nccc1C(=O)O + [H] | 4.725 |
| fluoro | N#Cc1cnccc1F | N#Cc1[c]nccc1F + [H] | 4.730 |
| methoxycarbonyl | COC(=O)c1ccncc1C#N | COC(=O)c1ccn[c]c1C#N + [H] | 4.731 |
| methylsulfonyl | CS(=O)(=O)c1ccncc1C#N | CS(=O)(=O)c1ccn[c]c1C#N + [H] | 4.735 |
| cyano | N#Cc1ccncc1C#N | N#Cc1[c]nccc1C#N + [H] | 4.744 |
| trifluoromethyl | N#Cc1cnccc1C(F)(F)F | N#Cc1[c]nccc1C(F)(F)F + [H] | 4.748 |
| nitro | N#Cc1cnccc1[N+](=O)[O-] | N#Cc1[c]nccc1[N+](=O)[O-] + [H] | 4.761 |